## Electron affinities of radicals, calculated (isolated molecules, 298.15 K, machine-learned potential, ±2 kJ/mol)

{"radical": "O=C([CH]CCC1CC1)OO", "anion": "O=C([CH-]CCC1CC1)OO", "electron_affinity_kj_per_mol": 203.5}
{"radical": "[O]OC(=O)CCCC1CC1", "anion": "O=C(CCCC1CC1)O[O-]", "electron_affinity_kj_per_mol": 235.5}
{"radical": "O=C([CH]CCF)OO", "anion": "O=C([CH-]CCF)OO", "electron_affinity_kj_per_mol": 232.3}
{"radical": "[O]OC(=O)CCCF", "anion": "O=C(CCCF)O[O-]", "electron_affinity_kj_per_mol": 246.0}
{"radical": "[O]C(=O)CCCC(=O)OO", "anion": "O=C([O-])CCCC(=O)OO", "electron_affinity_kj_per_mol": 373.8}
{"radical": "O=C(O)[CH]CCC(=O)OO", "anion": "O=C(O)[CH-]CCC(=O)OO", "electron_affinity_kj_per_mol": 224.9}
{"radical": "O=C(O)CC[CH]C(=O)OO", "anion": "O=C(O)CC[CH-]C(=O)OO", "electron_affinity_kj_per_mol": 223.8}
{"radical": "[O]C(=O)CCCCC1CC1", "anion": "O=C([O-])CCCCC1CC1", "electron_affinity_kj_per_mol": 331.9}
{"radical": "O=C(O)[CH]CCCC1CC1", "anion": "O=C(O)[CH-]CCCC1CC1", "electron_affinity_kj_per_mol": 163.8}
{"radical": "[O]C(=O)CCCCCCO", "anion": "O=C([O-])CCCCCCO", "electron_affinity_kj_per_mol": 366.5}
{"radical": "O=C(O)[CH]CCCCCO", "anion": "O=C(O)[CH-]CCCCCO", "electron_affinity_kj_per_mol": 220.7}
{"radical": "[O]C(=O)CCCCCl", "anion": "O=C([O-])CCCCCl", "electron_affinity_kj_per_mol": 349.2}
{"radical": "O=C(O)[CH]CCCCl", "anion": "O=C(O)[CH-]CCCCl", "electron_affinity_kj_per_mol": 183.6}